**Tautomeric equilibria (computed, isolated molecules, 298.15 K, machine-learned potential, ±0.4 kcal/mol)**

| tautomer A | tautomer B | ΔH (A to B) (kcal/mol) | ΔG (A to B) (kcal/mol) | B at equilibrium (%) |
| --- | --- | --- | --- | --- |
| O=C(O)C=CCC(=O)OO | O=C(O)CC=CC(=O)OO | -0.7 | -0.5 | 70 |
| O=C(O)C=CC=C(O)OO | O=C(O)CC=CC(=O)OO | -20.1 | -19.5 | >99 |
| O=C(C=CC=C(O)O)OO | O=C(O)CC=CC(=O)OO | -16.7 | -16.6 | >99 |
| OC(O)=CC=CC(F)(F)F | O=C(O)CC=CC(F)(F)F | -18.3 | -18.3 | >99 |
| OC(O)=CC=CCCc1ccccc1 | O=C(O)CC=CCCc1ccccc1 | -21.5 | -20.6 | >99 |
| OC(O)=CC=CCCl | O=C(O)CC=CCCl | -19.7 | -19.6 | >99 |
| O=[N+]([O-])C=CC=CO | O=CC=CC[N+](=O)[O-] | -3.6 | -4.2 | >99 |
| [O-][N+](O)=C=CC=CO | O=CC=CC[N+](=O)[O-] | -45.8 | -45.1 | >99 |
| O=CCC=C=[N+]([O-])O | O=CC=CC[N+](=O)[O-] | -40.3 | -39.6 | >99 |
| O=CCC=C[N+](=O)[O-] | O=CC=CC[N+](=O)[O-] | -2.3 | -2.7 | 99 |
| O=CC=CCC(=O)O | O=CCC=CC(=O)O | 1.7 | 2.1 | 3 |
| O=C(O)C=CC=CO | O=CCC=CC(=O)O | -1.8 | -2.0 | 97 |
| O=CC=CC=C(O)O | O=CCC=CC(=O)O | -15.5 | -15.4 | >99 |
| OC=CC=CC1CC1 | O=CCC=CC1CC1 | -3.9 | -4.1 | >99 |
| OC=CC=CC1CCC1 | O=CCC=CC1CCC1 | -4.7 | -5.3 | >99 |
| O=S(=O)(O)OC=CC=CO | O=CCC=COS(=O)(=O)O | -8.3 | -7.1 | >99 |
| OC=CC=Cc1ccc(C(F)(F)F)cc1 | O=CCC=Cc1ccc(C(F)(F)F)cc1 | -2.7 | -3.0 | >99 |
| O=CC=CC=C1C=CNC=C1 | O=CCC=Cc1ccncc1 | -8.6 | -9.0 | >99 |
| OC=CC=Cc1ccncc1 | O=CCC=Cc1ccncc1 | -2.6 | -3.0 | >99 |
| O=NOC=CC=[N+]([O-])O | O=NOC=CC[N+](=O)[O-] | -5.5 | -5.9 | >99 |